Calculated conformers of c1ccc(CCCC2CCCCC2)cc1 (isolated molecules, atoms numbered as in the SMILES, hydrogens last, from a machine-learned potential, ±0.1 kcal/mol)

| conformer | shape | relative energy (kcal/mol) |
| --- | --- | --- |
| 1 | C3-C4-C5-C6 -111°; C4-C5-C6-C7 60°; C5-C6-C7-C8 60°; C6-C7-C8-C9 -179°; C7 on C8 equatorial | 0.00 |
| 2 | C3-C4-C5-C6 -73°; C4-C5-C6-C7 -66°; C5-C6-C7-C8 -179°; C6-C7-C8-C9 -67°; C7 on C8 equatorial | 0.06 |
| 3 | C3-C4-C5-C6 -73°; C4-C5-C6-C7 -64°; C5-C6-C7-C8 -174°; C6-C7-C8-C9 172°; C7 on C8 equatorial | 0.07 |
| 4 | C3-C4-C5-C6 -73°; C4-C5-C6-C7 -64°; C5-C6-C7-C8 176°; C6-C7-C8-C9 63°; C7 on C8 equatorial | 0.10 |
| 5 | C3-C4-C5-C6 91°; C4-C5-C6-C7 -175°; C5-C6-C7-C8 -59°; C6-C7-C8-C9 179°; C7 on C8 equatorial | 0.31 |